**Conformers (calculated, isolated molecules, atoms numbered as in the SMILES, hydrogens last, machine-learned potential, ±0.1 kcal/mol)**

CSc1ncc(C(C)(C)CCl)c2c1[C@H](NO)[C@](Br)(C(C)(C)C)C2:

conformer,shape,ΔE (kcal/mol)
1,C1-S2-C3-N4 -5°; C5-C6-C7-C8 -108°; C6-C7-C10-Cl11 -54°; C13-C14-N15-O16 -42°; C14-N15-O16-H38 -128°,0.00
2,C1-S2-C3-N4 -1°; C5-C6-C7-C8 131°; C6-C7-C10-Cl11 -176°; C13-C14-N15-O16 151°; C14-N15-O16-H38 128°,1.32
3,C1-S2-C3-N4 11°; C5-C6-C7-C8 -104°; C6-C7-C10-Cl11 66°; C13-C14-N15-O16 -58°; C14-N15-O16-H38 114°,2.39
4,C1-S2-C3-N4 0°; C5-C6-C7-C8 -110°; C6-C7-C10-Cl11 179°; C13-C14-N15-O16 151°; C14-N15-O16-H38 129°,2.86
5,C1-S2-C3-N4 -4°; C5-C6-C7-C8 -110°; C6-C7-C10-Cl11 180°; C13-C14-N15-O16 152°; C14-N15-O16-H38 -60°,4.24

CSc1ncc(C(C)(C)CCl)c2c1[C@H](NO)[C@@](Br)(C(C)(C)C)C2:

conformer,shape,ΔE (kcal/mol)
1,C1-S2-C3-N4 -1°; C5-C6-C7-C8 5°; C6-C7-C10-Cl11 178°; C13-C14-N15-O16 154°; C14-N15-O16-H38 104°,0.00
2,C1-S2-C3-N4 9°; C5-C6-C7-C8 -113°; C6-C7-C10-Cl11 178°; C13-C14-N15-O16 -59°; C14-N15-O16-H38 118°,0.26
3,C1-S2-C3-N4 10°; C5-C6-C7-C8 -110°; C6-C7-C10-Cl11 179°; C13-C14-N15-O16 -59°; C14-N15-O16-H38 118°,1.23
4,C1-S2-C3-N4 2°; C5-C6-C7-C8 -7°; C6-C7-C10-Cl11 176°; C13-C14-N15-O16 -29°; C14-N15-O16-H38 -101°,2.04
5,C1-S2-C3-N4 -3°; C5-C6-C7-C8 -11°; C6-C7-C10-Cl11 54°; C13-C14-N15-O16 111°; C14-N15-O16-H38 132°,2.15

C=C(C)[C@H]1O[C@@H]1CCO:

conformer,shape,ΔE (kcal/mol)
1,C1-C2-C4-O5 2°; O5-C6-C7-C8 -33°; C6-C7-C8-O9 68°; C7-C8-O9-H21 -55°; hydrogen bond O9-H···O5 2.02 Å,0.00
2,C1-C2-C4-O5 2°; O5-C6-C7-C8 63°; C6-C7-C8-O9 -71°; C7-C8-O9-H21 44°; hydrogen bond O9-H···O5 2.07 Å,0.16
3,C1-C2-C4-O5 2°; O5-C6-C7-C8 -164°; C6-C7-C8-O9 63°; C7-C8-O9-H21 178°,1.36
4,C1-C2-C4-O5 -112°; O5-C6-C7-C8 -40°; C6-C7-C8-O9 66°; C7-C8-O9-H21 -48°; hydrogen bond O9-H···O5 2.00 Å,1.36
5,C1-C2-C4-O5 -112°; O5-C6-C7-C8 62°; C6-C7-C8-O9 -71°; C7-C8-O9-H21 43°; hydrogen bond O9-H···O5 2.05 Å,1.50

C[Si](C)(C)[C@H](N)[C@H]1C[C@@H](C#N)Cc2ncncc21:

conformer,shape,ΔE (kcal/mol)
1,C1-Si2-C5-N6 48°; Si2-C5-N6-H29 172°; Si2-C5-C7-C8 59°,0.00
2,C1-Si2-C5-N6 45°; Si2-C5-N6-H29 43°; Si2-C5-C7-C8 58°,0.16
3,C1-Si2-C5-N6 -69°; Si2-C5-N6-H29 47°; Si2-C5-C7-C8 -81°,1.22
4,C1-Si2-C5-N6 -20°; Si2-C5-N6-H29 164°; Si2-C5-C7-C8 -70°,2.22

C[Si](C)(C)[C@H](N)[C@@H]1C[C@H](C#N)Cc2ncncc21:

conformer,shape,ΔE (kcal/mol)
1,C1-Si2-C5-N6 41°; Si2-C5-N6-H29 -68°; Si2-C5-C7-C8 61°,0.00
2,C1-Si2-C5-N6 -74°; Si2-C5-N6-H29 71°; Si2-C5-C7-C8 63°,1.07
3,C1-Si2-C5-N6 -41°; Si2-C5-N6-H29 50°; Si2-C5-C7-C8 -62°,1.74
4,C1-Si2-C5-N6 159°; Si2-C5-N6-H29 167°; Si2-C5-C7-C8 -153°,2.00
5,C1-Si2-C5-N6 -168°; Si2-C5-N6-H29 57°; Si2-C5-C7-C8 -74°,2.32

C[Si](C)(C)[C@H](N)[C@@H]1C[C@@H](C#N)Cc2ncncc21:

conformer,shape,ΔE (kcal/mol)
1,C1-Si2-C5-N6 -77°; Si2-C5-N6-H29 172°; Si2-C5-C7-C8 60°,0.00
2,C1-Si2-C5-N6 173°; Si2-C5-N6-H29 -70°; Si2-C5-C7-C8 66°,0.67
3,C1-Si2-C5-N6 40°; Si2-C5-N6-H29 46°; Si2-C5-C7-C8 59°,0.73
4,C1-Si2-C5-N6 -36°; Si2-C5-N6-H29 -69°; Si2-C5-C7-C8 -51°,1.07
5,C1-Si2-C5-N6 -74°; Si2-C5-N6-H29 63°; Si2-C5-C7-C8 -153°,1.12